**Bond dissociation enthalpies, computed (gas phase, 298.15 K, ±2 kJ/mol)**

CC(C)c1cccc(Cc2ccccc2)c1:

| bond | radicals formed | bond dissociation enthalpy (kJ/mol) |
| --- | --- | --- |
| C-H | CC(C)c1cccc(Cc2cc[c]cc2)c1 + [H] (hydrogen atom) | 472.2 |
| C-H | CC(C)c1cc[c]c(Cc2ccccc2)c1 + [H] (hydrogen atom) | 471.6 |
| C-H | CC(C)c1cccc(Cc2[c]cccc2)c1 + [H] (hydrogen atom) | 470.8 |
| C-H | CC(C)c1cccc(Cc2c[c]ccc2)c1 + [H] (hydrogen atom) | 470.5 |
| C-H | CC(C)c1[c]ccc(Cc2ccccc2)c1 + [H] (hydrogen atom) | 469.7 |
| C-H | CC(C)c1c[c]cc(Cc2ccccc2)c1 + [H] (hydrogen atom) | 469.6 |
| C-H | CC(C)c1[c]c(Cc2ccccc2)ccc1 + [H] (hydrogen atom) | 468.6 |
| C-H | [CH2]C(C)c1cccc(Cc2ccccc2)c1 + [H] (hydrogen atom) | 424.8 |
| C-C | C[CH]C (isopropyl radical) + [c]1cccc(Cc2ccccc2)c1 | 421.5 |
| C-C | [CH2]c1cccc(C(C)C)c1 + [c]1ccccc1 (phenyl radical) | 379.0 |
| C-C | CC(C)c1c[c]ccc1 + [CH2]c1ccccc1 (benzyl radical) | 378.9 |
| C-H | C[C](C)c1cccc(Cc2ccccc2)c1 + [H] (hydrogen atom) | 363.8 |
| C-H | CC(C)c1cccc([CH]c2ccccc2)c1 + [H] (hydrogen atom) | 347.0 |
| C-C | [CH3] (methyl radical) + C[CH]c1cccc(Cc2ccccc2)c1 | 320.9 |

COc1ccc(C(=N)CNC(C)=O)cc1:

| bond | radicals formed | bond dissociation enthalpy (kJ/mol) |
| --- | --- | --- |
| C-H | COc1[c]cc(C(=N)CNC(C)=O)cc1 + [H] (hydrogen atom) | 472.2 |
| C-H | COc1c[c]c(C(=N)CNC(C)=O)cc1 + [H] (hydrogen atom) | 466.7 |
| N-H | COc1ccc(C(=N)C[N]C(C)=O)cc1 + [H] (hydrogen atom) | 455.0 |
| C-C | COc1cc[c]cc1 + CC(=O)NC[C]=N | 444.3 |
| C-O | C[O] (methoxy radical) + CC(=O)NCC(=N)c1cc[c]cc1 | 430.9 |
| C-H | [CH2]C(=O)NCC(=N)c1ccc(OC)cc1 + [H] (hydrogen atom) | 411.7 |
| C-N | COc1ccc(C(=N)C[NH])cc1 + C[C]=O (acetyl radical) | 411.2 |
| C-H | [CH2]Oc1ccc(C(=N)CNC(C)=O)cc1 + [H] (hydrogen atom) | 410.7 |
| N-H | COc1ccc(C(=[N])CNC(C)=O)cc1 + [H] (hydrogen atom) | 388.1 |
| C-N | [CH2]C(=N)c1ccc(OC)cc1 + CC([NH])=O | 371.9 |
| C-C | COc1ccc(C(=N)CN[C]=O)cc1 + [CH3] (methyl radical) | 371.5 |
| C-C | COc1ccc([C]=N)cc1 + [CH2]NC(C)=O | 348.2 |
| C-H | COc1ccc(C(=N)[CH]NC(C)=O)cc1 + [H] (hydrogen atom) | 337.5 |
| C-O | [CH3] (methyl radical) + CC(=O)NCC(=N)c1ccc([O])cc1 | 276.6 |

CC(CC(C)(C)C)C(=O)N=[N+]=[N-]:

| bond | radicals formed | bond dissociation enthalpy (kJ/mol) |
| --- | --- | --- |
| C-H | [CH2]C(CC(C)(C)C)C(=O)N=[N+]=[N-] + [H] (hydrogen atom) | 427.7 |
| C-H | [CH2]C(C)(C)CC(C)C(=O)N=[N+]=[N-] + [H] (hydrogen atom) | 425.6 |
| C-H | CC([CH]C(C)(C)C)C(=O)N=[N+]=[N-] + [H] (hydrogen atom) | 415.2 |
| C-C | C[CH]CC(C)(C)C + [N-]=[N+]=N[C]=O | 369.5 |
| C-H | C[C](CC(C)(C)C)C(=O)N=[N+]=[N-] + [H] (hydrogen atom) | 368.9 |
| C-C | [CH2]C(C)C(=O)N=[N+]=[N-] + C[C](C)C (tert-butyl radical) | 361.3 |
| C-C | C[C](C)CC(C)C(=O)N=[N+]=[N-] + [CH3] (methyl radical) | 360.1 |
| C-C | C[CH]C(=O)N=[N+]=[N-] + [CH2]C(C)(C)C | 336.6 |
| C-C | [CH3] (methyl radical) + CC(C)(C)C[CH]C(=O)N=[N+]=[N-] | 335.9 |
| C-N | CC([C]=O)CC(C)(C)C + [N]=[N+]=[N-] | 330.6 |

CC(C)(C)CC=CC(=O)CC(N)=O:

| bond | radicals formed | bond dissociation enthalpy (kJ/mol) |
| --- | --- | --- |
| N-H | CC(C)(C)CC=CC(=O)CC([NH])=O + [H] (hydrogen atom) | 481.6 |
| C-H | CC(C)(C)CC=[C]C(=O)CC(N)=O + [H] (hydrogen atom) | 459.7 |
| C-H | CC(C)(C)C[C]=CC(=O)CC(N)=O + [H] (hydrogen atom) | 446.7 |
| C-C | [CH2]C(C)(C)C + [CH]=CC(=O)CC(N)=O | 432.8 |
| C-H | [CH2]C(C)(C)CC=CC(=O)CC(N)=O + [H] (hydrogen atom) | 429.7 |
| C-N | CC(C)(C)CC=CC(=O)C[C]=O + [NH2] (amino radical) | 424.6 |
| C-C | [CH]=CCC(C)(C)C + NC(=O)C[C]=O | 417.1 |
| C-H | CC(C)(C)CC=CC(=O)[CH]C(N)=O + [H] (hydrogen atom) | 382.8 |
| C-C | [CH3] (methyl radical) + C[C](C)CC=CC(=O)CC(N)=O | 366.5 |
| C-C | [CH2]C(=O)C=CCC(C)(C)C + N[C]=O | 348.2 |
| C-H | CC(C)(C)[CH]C=CC(=O)CC(N)=O + [H] (hydrogen atom) | 346.8 |
| C-C | CC(C)(C)CC=C[C]=O + [CH2]C(N)=O | 342.4 |
| C-C | C[C](C)C (tert-butyl radical) + [CH2]C=CC(=O)CC(N)=O | 298.3 |

NCC1CCCC1[N+](=O)[O-]:

| bond | radicals formed | bond dissociation enthalpy (kJ/mol) |
| --- | --- | --- |
| N-H | [NH]CC1CCCC1[N+](=O)[O-] + [H] (hydrogen atom) | 417.2 |
| C-H | NCC1[CH]CCC1[N+](=O)[O-] + [H] (hydrogen atom) | 411.5 |
| C-H | NCC1C[CH]CC1[N+](=O)[O-] + [H] (hydrogen atom) | 406.8 |
| C-H | NCC1CC[CH]C1[N+](=O)[O-] + [H] (hydrogen atom) | 406.4 |
| C-H | NC[C]1CCCC1[N+](=O)[O-] + [H] (hydrogen atom) | 398.6 |
| C-H | NCC1CCC[C]1[N+](=O)[O-] + [H] (hydrogen atom) | 391.6 |
| C-H | N[CH]C1CCCC1[N+](=O)[O-] + [H] (hydrogen atom) | 387.1 |
| C-N | [NH2] (amino radical) + [CH2]C1CCCC1[N+](=O)[O-] | 365.6 |
| C-C | [CH2]N + O=[N+]([O-])C1[CH]CCC1 | 337.8 |
| C-N | NCC1[CH]CCC1 + O=[N+][O-] | 261.0 |

CC(=O)c1ccc(N(C)C)nc1:

| bond | radicals formed | bond dissociation enthalpy (kJ/mol) |
| --- | --- | --- |
| C-H | CC(=O)c1[c]cc(N(C)C)nc1 + [H] (hydrogen atom) | 467.5 |
| C-H | CC(=O)c1c[c]c(N(C)C)nc1 + [H] (hydrogen atom) | 464.8 |
| C-H | CC(=O)c1[c]nc(N(C)C)cc1 + [H] (hydrogen atom) | 441.6 |
| C-C | C[C]=O (acetyl radical) + CN(C)c1cc[c]cn1 | 425.0 |
| C-N | CC(=O)c1cc[c]nc1 + C[N]C | 412.1 |
| C-H | [CH2]C(=O)c1ccc(N(C)C)nc1 + [H] (hydrogen atom) | 404.8 |
| C-H | [CH2]N(C)c1ccc(C(C)=O)cn1 + [H] (hydrogen atom) | 379.7 |
| C-C | [CH3] (methyl radical) + CN(C)c1ccc([C]=O)cn1 | 354.0 |
| C-N | C[N]c1ccc(C(C)=O)cn1 + [CH3] (methyl radical) | 317.5 |